Calculated vibrations (gas phase, harmonic)

**O=C[C@@H]([SiH3])/C=C/c1ccco1, C8H10O2Si**

Frequencies (harmonic, cm-1): 32, 60, 83, 89, 107, 162, 204, 224, 280, 328, 361, 444, 562, 604, 631, 662, 713, 734, 748, 773, 810, 862, 878, 899, 928, 948, 956, 959, 963, 990, 999, 1032, 1102, 1112, 1137, 1188, 1225, 1258, 1299, 1319, 1357, 1418, 1428, 1532, 1606, 1705, 1763, 2245, 2270, 2280, 2926, 3048, 3162, 3190, 3257, 3269, 3293
Zero-point energy: 409 kJ/mol
Entropy at 298.15 K (vibrations below 60 cm^-1 counted as 60): 452.8 J/(mol K)
Rotational constants (GHz): 2.047, 0.425, 0.385

**O=C[C@@H]([SiH3])/C=C\c1ccco1, C8H10O2Si**

Frequencies (harmonic, cm-1): 39, 60, 86, 112, 144, 153, 210, 215, 274, 295, 478, 536, 577, 605, 627, 645, 721, 728, 746, 760, 792, 827, 882, 900, 927, 940, 959, 962, 968, 985, 994, 1035, 1096, 1106, 1114, 1183, 1230, 1242, 1302, 1311, 1414, 1426, 1428, 1532, 1601, 1695, 1761, 2244, 2271, 2285, 2928, 3087, 3175, 3192, 3259, 3270, 3292
Zero-point energy: 410 kJ/mol
Entropy at 298.15 K (vibrations below 60 cm^-1 counted as 60): 445.4 J/(mol K)
Rotational constants (GHz): 2.008, 0.530, 0.477

**O=C/C=C/[C@@H](C=O)CCl, C6H7ClO2**

Frequencies (harmonic, cm-1): 34, 71, 86, 136, 150, 160, 208, 276, 352, 393, 462, 579, 640, 812, 835, 862, 891, 1000, 1015, 1023, 1073, 1132, 1152, 1191, 1250, 1281, 1316, 1325, 1360, 1412, 1423, 1494, 1689, 1754, 1777, 2934, 2949, 3046, 3105, 3135, 3169, 3183
Zero-point energy: 312 kJ/mol
Entropy at 298.15 K (vibrations below 60 cm^-1 counted as 60): 421.2 J/(mol K)
Rotational constants (GHz): 1.568, 0.753, 0.530

**O=C/C=C\[C@@H](C=O)[N+](=O)[O-], C5H5NO4**

Frequencies (harmonic, cm-1): 41, 58, 78, 122, 144, 213, 236, 282, 389, 406, 486, 581, 683, 712, 779, 824, 864, 953, 964, 1008, 1026, 1039, 1130, 1222, 1242, 1280, 1380, 1397, 1426, 1446, 1617, 1666, 1748, 1801, 2977, 2992, 3115, 3190, 3214
Zero-point energy: 268 kJ/mol
Entropy at 298.15 K (vibrations below 60 cm^-1 counted as 60): 416.1 J/(mol K)
Rotational constants (GHz): 2.240, 0.939, 0.849

**O=C/C=C/[C@@H](Cl)C=O, C5H5ClO2**

Frequencies (harmonic, cm-1): 46, 58, 130, 147, 193, 265, 294, 386, 448, 550, 580, 801, 834, 963, 1004, 1017, 1054, 1080, 1142, 1225, 1246, 1290, 1319, 1394, 1418, 1690, 1756, 1786, 2933, 2977, 3108, 3144, 3208
Zero-point energy: 236 kJ/mol
Entropy at 298.15 K (vibrations below 60 cm^-1 counted as 60): 393.4 J/(mol K)
Rotational constants (GHz): 2.638, 0.873, 0.683

**O=C/C=C/[C@@H]([SiH3])C=O, C5H8O2Si**

Frequencies (harmonic, cm-1): 51, 87, 115, 124, 151, 165, 229, 275, 362, 410, 536, 572, 637, 696, 752, 853, 925, 952, 959, 962, 994, 1005, 1028, 1103, 1131, 1162, 1232, 1313, 1341, 1418, 1421, 1681, 1750, 1766, 2258, 2278, 2286, 2932, 2941, 3059, 3160, 3177
Zero-point energy: 301 kJ/mol
Entropy at 298.15 K (vibrations below 60 cm^-1 counted as 60): 412.1 J/(mol K)
Rotational constants (GHz): 2.707, 0.828, 0.676